# Calculated geometry (isolated molecules, Å, at the energy minimum)

## C[C@@H]1CCCCc2c(ccnc2N(C)CS(=O)(=O)C2CC2)C1, C17H26N2O2S

48
C17H26N2O2S
C -1.3618 -0.5809 -0.8376
H -4.0729 1.3302 3.8066
H 2.9877 0.8080 -0.8073
H -2.1819 -0.9297 2.6684
H -2.0426 -1.2530 -1.3663
H 1.6219 -2.7592 0.8223
C 3.1520 -0.2653 -0.8072
H -0.1720 -2.1726 -0.0411
C 0.0913 -0.4318 1.1921
H -2.5740 1.9941 1.9417
C 1.7138 0.1981 -4.5947
H 0.9150 -0.1441 -5.2331
H 2.2420 2.2380 2.8811
C -0.4654 0.2991 2.2446
H 4.1398 -0.4599 -0.3746
C -4.2329 0.9461 2.7995
H -1.3944 1.4380 -0.0878
C -2.9432 0.9636 1.9850
N 2.1792 0.7587 1.4529
C 2.4691 -2.2697 0.3495
H 2.1255 1.8133 -3.1553
S 3.2984 -0.7422 -2.5246
O 3.4864 -2.1629 -2.6138
N 2.0610 -0.9504 -0.1531
H -3.5626 -0.5328 0.5687
C -0.7548 -1.3418 0.3481
H 0.9639 -1.0607 -2.9004
C 1.3817 1.0811 -3.4327
C 1.6178 1.4773 2.4306
H -2.5129 1.1198 -1.3863
H 3.2708 -2.1707 1.0903
C -3.2403 0.5144 0.5514
H -0.0700 1.8481 3.6911
H 2.8182 -2.8765 -0.4806
C 0.3275 1.2638 2.8721
H -0.5561 -0.3286 -1.5289
C -2.1048 0.6989 -0.4660
C -1.8852 0.1201 2.7154
H 0.3532 1.3635 -3.2656
C 1.7292 -0.3619 -3.1989
H 2.6718 0.3515 -5.0667
H -1.5534 -1.7698 0.9535
C 1.4361 -0.1722 0.8653
H -4.1089 1.0850 0.2171
H -1.9120 0.4009 3.7702
O 4.2680 0.1459 -3.1042
H -5.0030 1.5518 2.3228
H -4.6159 -0.0727 2.8865

Rotational constants (GHz): 0.498, 0.159, 0.139

## C=CC/C=C/C(=O)C[C@@H]1CO1, C9H12O2

23
C9H12O2
H 2.4113 -0.7891 3.5767
H -2.4215 -1.2116 -0.4721
H 2.5274 1.9682 0.8819
H -1.3863 -2.8540 -3.6065
H 2.8720 -1.0342 1.8145
H -2.7387 0.3028 -1.3219
H -1.1780 -0.4708 -3.1888
C 0.4802 2.1097 0.4199
H -1.4549 2.1671 -0.5361
C -0.7987 0.1624 -0.4635
H 1.9108 0.5062 0.0847
C 1.6865 1.2783 0.8199
C 1.4852 0.6342 2.1654
C 2.2020 -0.5826 2.5356
C -1.9832 -0.4625 -1.1348
H -2.0926 -3.1032 -1.9163
H 1.1723 1.3026 2.9601
O 0.4582 3.2996 0.6790
C -1.5864 -1.1228 -2.4244
O 0.8160 -0.6301 2.1780
C -1.6915 -2.4289 -2.6616
H -0.0193 -0.5181 -0.1420
C -0.6709 1.4767 -0.2475

Rotational constants (GHz): 1.486, 0.592, 0.457

## C=CC/C=C\C(=O)C[C@@H]1CO1, C9H12O2

23
C9H12O2
H -2.2972 -0.5468 1.1592
H -3.1030 -1.3329 -0.9574
O 0.6137 -0.1785 -1.5585
C 0.7916 -0.4097 -0.3763
H 2.6995 1.4596 0.4361
H -1.5047 -1.1748 -1.7135
C -2.6010 0.6398 -1.5757
O 2.2157 0.6022 2.3057
C -0.2976 -0.4228 0.6239
H 2.1881 -1.5478 0.8022
H -1.7779 1.3097 -1.7933
C 3.6023 0.3313 2.0802
H -4.0871 2.0099 -2.1674
H -4.6909 0.3701 -1.5657
C -2.2132 -0.7070 -1.0325
C 2.6857 0.5084 0.9572
H 3.9175 -0.6702 2.3445
H 4.2735 1.1332 2.3571
C -1.5992 -0.5604 0.3294
H 0.0090 -0.3393 1.6587
H 2.8450 -0.8359 -0.6944
C -3.8586 1.0286 -1.7778
C 2.1890 -0.6667 0.1583

Rotational constants (GHz): 2.892, 0.456, 0.436

## CC(=O)O[C@@H]1CCC[C@H]1C=O, C8H12O3

23
C8H12O3
C -1.0870 -1.5015 -1.0566
O 0.7659 -3.3822 0.0594
H -1.1152 2.6989 2.0845
H 0.6780 1.1663 -2.1390
C 0.4968 1.3962 1.6206
C 0.6990 -2.3045 0.5992
C -0.9943 -0.2766 -1.9687
C 0.6845 0.0342 -0.2884
H -1.2443 -0.5008 -3.0037
H -2.1050 -1.7356 -0.7528
H 0.3449 3.5206 1.5576
H 1.1193 -0.5394 -2.2939
H 0.2747 2.8060 3.1902
C -0.0292 2.6933 2.1560
C 0.4556 0.1621 -1.7848
C -0.1883 -1.1707 0.1428
H -0.7636 -0.8658 1.0189
O 0.2108 1.2570 0.3141
O 1.0937 0.5653 2.2593
H -1.6625 0.5133 -1.6230
H 1.3197 -2.0702 1.4799
H -0.6842 -2.3805 -1.5602
H 1.7307 -0.0854 -0.0115

Rotational constants (GHz): 1.680, 0.819, 0.622

## Cc1cc2cccc(O)c2[nH]1, C9H9NO

20
C9H9NO
C -1.1467 0.5301 1.8301
H -0.8648 1.9086 -3.3416
C -0.5718 -0.3302 2.7450
C -0.6827 0.5049 0.5049
O 1.9157 -2.0811 0.6258
H 1.3157 -0.7372 -1.6880
H -0.3239 0.2888 -3.7811
C 0.9226 -1.2547 1.0791
H -1.7611 1.9864 -0.8071
N 0.6196 -0.2255 -1.1798
H -1.9346 1.2065 2.1289
C -0.1271 1.1398 -3.1284
H -0.9119 -0.3286 3.7707
H 0.8876 -1.8828 3.1188
H 0.8581 1.5348 -3.3781
C -1.0150 1.2187 -0.6942
H 2.2241 -2.6211 1.3564
C 0.3453 -0.3882 0.1547
C -0.2061 0.7508 -1.6946
C 0.4570 -1.2201 2.3784

Rotational constants (GHz): 2.131, 0.942, 0.656